# Computed bond lengths and angles of Fc1ccc(-c2cccnc2S)cc1 (gas phase, atoms numbered as in the SMILES, hydrogens last)

bond: length (Å)
F1-C2: 1.342
C2:C3: 1.383
C3:C4: 1.389
C4:C5: 1.396
C5-C6: 1.480
C6:C7: 1.391
C7:C8: 1.388
C8:C9: 1.386
C9:N10: 1.335
N10:C11: 1.332
C11-S12: 1.767
C5:C13: 1.397
C13:C14: 1.389
C14:C2: 1.383
C11:C6: 1.407

angle: value (degrees)
F1-C2-C3: 118.8
F1-C2-C14: 118.8
C3-C2-C14: 122.3
C2-C3-C4: 118.4
C3-C4-C5: 121.0
C4-C5-C6: 119.8
C4-C5-C13: 118.9
C6-C5-C13: 121.3
C5-C6-C7: 120.4
C5-C6-C11: 122.8
C7-C6-C11: 116.8
C6-C7-C8: 120.2
C7-C8-C9: 118.0
C8-C9-N10: 123.4